## Isomers, calculated (isolated molecules, 298.15 K)

### C6H11NOSi (±0.8 kJ/mol)

{"isomer": "C=CCCC(=O)/N=C\\[SiH3]", "enthalpy_above_the_lowest_of_these_kj_per_mol": 0}
{"isomer": "C=CCCC(=O)/N=C/[SiH3]", "enthalpy_above_the_lowest_of_these_kj_per_mol": 2}

### C6H13N3O2S (±0.9 kJ/mol)

{"isomer": "NS(=O)(=O)[C@@H]1CC[C@@H]2NCN[C@@H]21", "enthalpy_above_the_lowest_of_these_kj_per_mol": 0}
{"isomer": "NS(=O)(=O)[C@@H]1CC[C@H]2NCN[C@@H]12", "enthalpy_above_the_lowest_of_these_kj_per_mol": 3}
{"isomer": "NS(=O)(=O)[C@@H]1CC[C@H]2NCN[C@H]12", "enthalpy_above_the_lowest_of_these_kj_per_mol": 55}
{"isomer": "NS(=O)(=O)[C@@H]1CC[C@@H]2NCN[C@H]21", "enthalpy_above_the_lowest_of_these_kj_per_mol": 58}

### C6H13BFNO4S (±1 kJ/mol)

{"isomer": "NS(=O)(=O)[C@@H]1CC[C@@H](B(O)O)C[C@@H]1F", "enthalpy_above_the_lowest_of_these_kj_per_mol": 0}
{"isomer": "NS(=O)(=O)[C@@H]1CC[C@H](B(O)O)C[C@@H]1F", "enthalpy_above_the_lowest_of_these_kj_per_mol": 2}
{"isomer": "NS(=O)(=O)[C@@H]1CC[C@H](B(O)O)C[C@H]1F", "enthalpy_above_the_lowest_of_these_kj_per_mol": 5}
{"isomer": "NS(=O)(=O)[C@@H]1CC[C@@H](B(O)O)C[C@H]1F", "enthalpy_above_the_lowest_of_these_kj_per_mol": 8}

### C8H14O5S (±1 kJ/mol)

{"isomer": "COC(=O)[C@@H]1C[C@@H](S(C)(=O)=O)C[C@@H]1O", "enthalpy_above_the_lowest_of_these_kj_per_mol": 0}
{"isomer": "COC(=O)[C@@H]1C[C@H](S(C)(=O)=O)C[C@@H]1O", "enthalpy_above_the_lowest_of_these_kj_per_mol": 2}
{"isomer": "COC(=O)[C@@H]1C[C@@H](S(C)(=O)=O)C[C@H]1O", "enthalpy_above_the_lowest_of_these_kj_per_mol": 6}
{"isomer": "COC(=O)[C@@H]1C[C@H](S(C)(=O)=O)C[C@H]1O", "enthalpy_above_the_lowest_of_these_kj_per_mol": 8}

### C12H17BN4O4S (±1.3 kJ/mol)

{"isomer": "CS(=O)(=O)c1ccc(/N=N/[C@@H]2C[C@H](B(O)O)[C@H]3C[C@H]3N2)nc1", "enthalpy_above_the_lowest_of_these_kj_per_mol": 0}
{"isomer": "CS(=O)(=O)c1ccc(/N=N/[C@@H]2C[C@@H](B(O)O)[C@@H]3C[C@@H]3N2)nc1", "enthalpy_above_the_lowest_of_these_kj_per_mol": 10}
{"isomer": "CS(=O)(=O)c1ccc(/N=N/[C@@H]2C[C@H](B(O)O)[C@H]3C[C@@H]3N2)nc1", "enthalpy_above_the_lowest_of_these_kj_per_mol": 118}
{"isomer": "CS(=O)(=O)c1ccc(/N=N/[C@@H]2C[C@@H](B(O)O)[C@H]3C[C@@H]3N2)nc1", "enthalpy_above_the_lowest_of_these_kj_per_mol": 120}

### C15H25NS (±1.1 kJ/mol)

{"isomer": "C(=N\\[C@@H]1C[C@@H]2CCCC[C@H]2CS1)/C1CCCC1", "enthalpy_above_the_lowest_of_these_kj_per_mol": 0}
{"isomer": "C(=N/[C@@H]1C[C@H]2CCCC[C@@H]2CS1)/C1CCCC1", "enthalpy_above_the_lowest_of_these_kj_per_mol": 9}
{"isomer": "C(=N/[C@@H]1C[C@@H]2CCCC[C@H]2CS1)/C1CCCC1", "enthalpy_above_the_lowest_of_these_kj_per_mol": 22}
{"isomer": "C(=N\\[C@@H]1C[C@@H]2CCCC[C@@H]2CS1)/C1CCCC1", "enthalpy_above_the_lowest_of_these_kj_per_mol": 24}

### C7H13BrO (±1.7 kJ/mol)

{"isomer": "OC[C@@H]1CCCC[C@H]1Br", "enthalpy_above_the_lowest_of_these_kj_per_mol": 0}
{"isomer": "OC[C@@H](CBr)C1CCC1", "enthalpy_above_the_lowest_of_these_kj_per_mol": 108}
{"isomer": "C=CCC[C@@H](Br)COC", "enthalpy_above_the_lowest_of_these_kj_per_mol": 132}

### C5H7NS (±0.7 kJ/mol)

{"isomer": "C#CC/C=N/CS", "enthalpy_above_the_lowest_of_these_kj_per_mol": 0}
{"isomer": "C#CC/C=N\\CS", "enthalpy_above_the_lowest_of_these_kj_per_mol": 11}